**Calculated proton affinities (gas phase, 298.15 K, ±0.5 kcal/mol)**

ON=CCS:

| ion formed | atom | proton affinity (kcal/mol) |
| --- | --- | --- |
| O[NH+]=CCS | N | 200.2 |
| ON=CC[SH2+] | S | 188.2 |
| [OH2+]N=CCS | O | 177.0 |

ON=CC[SiH3]:

| ion formed | atom | proton affinity (kcal/mol) |
| --- | --- | --- |
| O[NH+]=CC[SiH3] | N | 206.5 |
| [OH2+]N=CC[SiH3] | O | 181.5 |

ON=CCc1ccco1:

| ion formed | atom | proton affinity (kcal/mol) |
| --- | --- | --- |
| O[NH+]=CCc1ccco1 | N | 207.9 |
| [OH2+]N=CCc1ccco1 | O | 190.6 |

ON=CCc1cccs1:

| ion formed | atom | proton affinity (kcal/mol) |
| --- | --- | --- |
| O[NH+]=CCc1cccs1 | N | 207.4 |
| [OH2+]N=CCc1cccs1 | O | 185.4 |

C#CC(=O)CC(=C)C:

| ion formed | atom | proton affinity (kcal/mol) |
| --- | --- | --- |
| C#CC(=[OH+])CC(=C)C | O | 198.7 |

C#CC(=O)CC1CC1:

| ion formed | atom | proton affinity (kcal/mol) |
| --- | --- | --- |
| C#CC(=[OH+])CC1CC1 | O | 199.0 |